Proton affinities (calculated, isolated molecules, 298.15 K, ±1.9 kJ/mol)

**Cc1nc(C=O)co1**

ion formed: atom, proton affinity (kJ/mol)
Cc1[nH+]c(C=O)co1: N, 885.6
Cc1nc(C=[OH+])co1: O, 843.4

**Cc1nc(CO)co1**

Cc1[nH+]c(CO)co1: N, 922.7

**Cc1nc([N+](=O)[O-])co1**

Cc1[nH+]c([N+](=O)[O-])co1: N, 841.0

**Cc1ncco1**

Cc1[nH+]cco1: N, 905.3

**Clc1coc(-c2ccccc2)n1**

Clc1coc(-c2ccccc2)[nH+]1: N, 895.2

**Clc1nc(-c2ccccc2)co1**

Clc1[nH+]c(-c2ccccc2)co1: N, 883.5

**Clc1nc(Br)co1**

Clc1[nH+]c(Br)co1: N, 845.8